## Computed tautomers (isolated molecules, 298.15 K, ±0.02 eV)

tautomer A: tautomer B | ΔH (A to B) (eV) | ΔG (A to B) (eV) | B at equilibrium (%)
NCc1cccc(NC(O)=CC=O)c1: NCc1cccc(NC(=O)CC=O)c1 | -0.167 | -0.211 | >99
NCc1cccc(N=C(O)C=CO)c1: NCc1cccc(NC(=O)CC=O)c1 | -0.383 | -0.433 | >99
NCc1cccc(NC(=O)C=CO)c1: NCc1cccc(NC(=O)CC=O)c1 | 0.072 | 0.032 | 22
NCc1cccc(N=C(O)CC=O)c1: NCc1cccc(NC(=O)CC=O)c1 | -0.529 | -0.548 | >99
N#CCC1NC(O)=C1[SiH3]: N#CCC1NC(=O)C1[SiH3] | -1.075 | -1.084 | >99
N#CCC1N=C(O)C1[SiH3]: N#CCC1NC(=O)C1[SiH3] | -0.636 | -0.646 | >99
COC(=O)CCC(C)C(=N)O: COC(=O)CCC(C)C(N)=O | -0.609 | -0.573 | >99
COC(O)=CCC(C)C(=N)O: COC(=O)CCC(C)C(N)=O | -1.713 | -1.682 | >99
COC(=O)CCC(C)=C(N)O: COC(=O)CCC(C)C(N)=O | -0.926 | -0.924 | >99
COC(O)=CCC(C)=C(N)O: COC(=O)CCC(C)C(N)=O | -2.142 | -2.121 | >99
COC(O)=C1CCN(S(C)(=O)=O)C1: COC(=O)C1CCN(S(C)(=O)=O)C1 | -1.160 | -1.135 | >99
CC(C)C=C(O)NCS: CC(C)CC(=O)NCS | -1.141 | -1.121 | >99
CC(C)CC(O)=NCS: CC(C)CC(=O)NCS | -0.638 | -0.645 | >99
COC1CCCC1=O: COC1CCC=C1O | 0.360 | 0.367 | <1
COC1=C(O)CCC1: COC1CCC=C1O | -0.026 | -0.004 | 54
CCc1cc(O)nc(=O)[nH]1: CCc1cc(=O)[nH]c(=O)[nH]1 | -0.474 | -0.479 | >99
CC=C1C=C(O)N=C(O)N1: CCc1cc(=O)[nH]c(=O)[nH]1 | -1.416 | -1.391 | >99
CCc1cc(O)nc(O)n1: CCc1cc(=O)[nH]c(=O)[nH]1 | -0.474 | -0.485 | >99
CCc1cc(O)[nH]c(=O)n1: CCc1cc(=O)[nH]c(=O)[nH]1 | -0.873 | -0.864 | >99
C=C(O)NN1CCN(O)CC1: CC(=O)NN1CCN(O)CC1 | -0.921 | -0.964 | >99
CC(O)=NN1CCN(O)CC1: CC(=O)NN1CCN(O)CC1 | -0.177 | -0.210 | >99